# Isomers, computed (gas phase, 298.15 K, machine-learned potential, ±0.2 kcal/mol)

## C10H19NS

| isomer | relative enthalpy (kcal/mol) |
| --- | --- |
| C1CN[C@H]2CCCSCC[C@@H]2C1 | 0.0 |
| C1CN[C@H]2CCCSCC[C@H]2C1 | 1.4 |

## C10H11F2NO

| isomer | relative enthalpy (kcal/mol) |
| --- | --- |
| C/N=C(/CC(F)F)Oc1ccccc1 | 0.0 |
| C/N=C(\CC(F)F)Oc1ccccc1 | 0.5 |

## C5H8N3OPS

| isomer | relative enthalpy (kcal/mol) |
| --- | --- |
| C[P@](C/C=N\O)c1ncsn1 | 0.0 |
| C[P@](C/C=N/O)c1ncsn1 | 0.7 |